Bond strengths (computed, gas phase, 298.15 K, ±0.5 kcal/mol)

CC(=O)OCCC(C)N(C)C

bond: radicals formed | bond dissociation enthalpy (kcal/mol)
- C-C: [CH3] + CC(CCO[C]=O)N(C)C | 93.6
- C-O: C[C]=O + CC(CC[O])N(C)C | 99.4
- C-O: CC([O])=O + [CH2]CC(C)N(C)C | 89.5
- C-C: [CH2]OC(C)=O + [CH2]C(C)N(C)C | 89.7
- C-C: [CH2]COC(C)=O + C[CH]N(C)C | 81.8
- C-C: CC(=O)OCC[CH]N(C)C + [CH3] | 79.7
- C-N: C[CH]CCOC(C)=O + C[N]C | 77.8
- C-N: C[N]C(C)CCOC(C)=O + [CH3] | 76.6
- C-H: [CH2]C(=O)OCCC(C)N(C)C + [H] | 98.7
- C-H: CC(=O)O[CH]CC(C)N(C)C + [H] | 98.5
- C-H: CC(=O)OC[CH]C(C)N(C)C + [H] | 99.6
- C-H: C[C](CCOC(C)=O)N(C)C + [H] | 90.8
- C-H: [CH2]C(CCOC(C)=O)N(C)C + [H] | 101.6
- C-H: [CH2]N(C)C(C)CCOC(C)=O + [H] | 91.3

CC(=O)OCCC(C)OC(C)=O

- C-C: [CH3] + CC(=O)OC(C)CCO[C]=O | 95.6
- C-O: C[C]=O + CC(=O)OC(C)CC[O] | 101.5
- C-O: CC([O])=O + [CH2]CC(C)OC(C)=O | 90.9
- C-C: [CH2]OC(C)=O + [CH2]C(C)OC(C)=O | 92.3
- C-C: [CH2]COC(C)=O + C[CH]OC(C)=O | 91.7
- C-C: CC(=O)O[CH]CCOC(C)=O + [CH3] | 90.7
- C-O: C[CH]CCOC(C)=O + CC([O])=O | 92.2
- C-O: CC(=O)OCCC(C)[O] + C[C]=O | 102.1
- C-C: CC(=O)OCCC(C)O[C]=O + [CH3] | 95.0
- C-H: [CH2]C(=O)OCCC(C)OC(C)=O + [H] | 99.8
- C-H: CC(=O)O[CH]CC(C)OC(C)=O + [H] | 100.0
- C-H: CC(=O)OC[CH]C(C)OC(C)=O + [H] | 100.9
- C-H: C[C](CCOC(C)=O)OC(C)=O + [H] | 99.1
- C-H: [CH2]C(CCOC(C)=O)OC(C)=O + [H] | 103.1
- C-H: [CH2]C(=O)OC(C)CCOC(C)=O + [H] | 99.8

CC(=O)OCCC(C)S

- C-C: [CH3] + CC(S)CCO[C]=O | 94.5
- C-O: C[C]=O + CC(S)CC[O] | 100.1
- C-O: CC([O])=O + [CH2]CC(C)S | 90.0
- C-C: [CH2]OC(C)=O + [CH2]C(C)S | 89.4
- C-C: [CH2]COC(C)=O + C[CH]S | 85.2
- C-C: CC(=O)OCC[CH]S + [CH3] | 85.0
- C-S: C[CH]CCOC(C)=O + [SH] | 75.0
- C-H: [CH2]C(=O)OCCC(C)S + [H] | 98.5
- C-H: CC(=O)O[CH]CC(C)S + [H] | 98.9
- C-H: CC(=O)OC[CH]C(C)S + [H] | 99.3
- C-H: C[C](S)CCOC(C)=O + [H] | 93.8
- C-H: [CH2]C(S)CCOC(C)=O + [H] | 102.0
- S-H: CC(=O)OCCC(C)[S] + [H] | 88.1

CC(Br)CCC#N

- C-C: [CH3] + N#CCC[CH]Br | 90.5
- C-Br: C[CH]CCC#N + [Br] | 71.6
- C-C: C[CH]Br + [CH2]CC#N | 90.7
- C-C: [CH2]C(C)Br + [CH2]C#N | 81.6
- C-C: [CH2]CC(C)Br + [C]#N | 121.5
- C-H: [CH2]C(Br)CCC#N + [H] | 100.0
- C-H: C[C](Br)CCC#N + [H] | 97.6
- C-H: CC(Br)[CH]CC#N + [H] | 98.1
- C-H: CC(Br)C[CH]C#N + [H] | 94.3